A distorted molecule: calculated positions (pm) and forces (nN, ±0.014); atoms in the order of the SMILES, hydrogens last

**COCCO/C=C\Cc1ccccc1**

Energy above the relaxed shape: 952 zJ

atom	x (pm)	y (pm)	z (pm)	Fx (nN)	Fy (nN)	Fz (nN)
C1	-170.3	265.4	-22.5	-1.395	-6.465	-1.913
O2	-197.8	160.9	78.8	1.410	2.034	-1.338
C3	-120.5	187.6	192.8	3.935	6.096	-4.277
C4	-120.9	74.9	279.0	-1.464	-0.801	8.351
O5	-50.5	-36.0	235.4	-0.872	-1.755	-1.223
C6	-128.9	-126.6	158.4	-2.728	5.169	4.226
C7	-68.9	-205.0	75.9	1.133	-4.225	-5.429
C8	80.0	-221.3	38.0	-3.874	-1.112	4.548
C9	126.4	-150.4	-79.4	-21.522	13.886	11.013
C10	63.7	-16.5	-126.0	1.198	-4.815	5.220
C11	108.4	56.3	-226.7	7.187	-9.666	-0.055
C12	214.5	-7.1	-307.6	-5.410	-8.120	13.116
C13	260.2	-134.9	-277.6	-8.356	7.841	8.309
C14	214.1	-188.6	-144.1	24.104	-11.742	-20.704
H15	-228.3	211.3	-108.9	1.361	3.436	1.902
H16	-63.7	273.3	-53.3	-0.799	-0.509	0.859
H17	-203.0	357.4	18.3	-1.133	1.647	-0.300
H18	-3.6	197.1	151.4	-4.174	0.450	2.072
H19	-157.6	292.4	240.0	1.661	-3.790	-1.000
H20	-225.1	46.9	304.5	0.388	0.012	-0.424
H21	-81.4	112.3	384.9	-0.454	-1.585	-3.362
H22	-244.3	-113.9	175.4	3.952	-0.799	-0.718
H23	-135.4	-267.6	15.0	0.180	0.246	0.631
H24	127.9	-180.4	122.7	1.583	0.784	1.725
H25	100.3	-330.8	44.8	0.173	1.331	-1.165
H26	-6.3	22.3	-58.3	-2.231	0.609	0.911
H27	49.8	126.3	-256.6	-4.478	8.115	-3.234
H28	232.9	38.0	-384.3	4.379	7.551	-13.876
H29	336.6	-170.6	-324.1	6.951	-4.196	-4.595
H30	268.8	-282.8	-127.0	-0.706	0.372	0.732